## Electron affinities of radicals, calculated (isolated molecules, 298.15 K, machine-learned potential, ±1.8 kJ/mol)

radical,anion,electron affinity (kJ/mol)
[O]c1c[nH]c(O)n1,[O-]c1c[nH]c(O)n1,147.0
[O]c1nc(O)c[nH]1,[O-]c1nc(O)c[nH]1,183.7
OC1=C[N]C(O)=N1,Oc1c[n-]c(O)n1,191.8